**Conformers (computed, gas phase, atoms numbered as in the SMILES, hydrogens last, ±0.1 kcal/mol)**

**CC(=O)c1nncnc1C[C@H](O)F**

conformer: shape, ΔE (kcal/mol)
1: C1-C2-C4-N5 -24°; N8-C9-C10-C11 -83°; C9-C10-C11-O12 -58°; C10-C11-O12-H21 -35°; hydrogen bond O12-H···O3 1.92 Å, 0.00
2: C1-C2-C4-N5 22°; N8-C9-C10-C11 -31°; C9-C10-C11-O12 63°; C10-C11-O12-H21 -49°; hydrogen bond O12-H···N8 1.97 Å, 1.38
3: C1-C2-C4-N5 0°; N8-C9-C10-C11 106°; C9-C10-C11-O12 125°; C10-C11-O12-H21 -51°; hydrogen bond O12-H···O3 1.95 Å, 2.51
4: C1-C2-C4-N5 -18°; N8-C9-C10-C11 27°; C9-C10-C11-O12 -178°; C10-C11-O12-H21 173°, 3.42

**CC(=O)c1nncnc1OC(=O)O**

1: C1-C2-C4-N5 11°; N8-C9-O10-C11 -126°; C9-O10-C11-O12 13°; O10-C11-O13-H18 -179°, 0.00
2: C1-C2-C4-N5 24°; N8-C9-O10-C11 -129°; C9-O10-C11-O12 14°; O10-C11-O13-H18 7°, 0.95
3: C1-C2-C4-N5 -5°; N8-C9-O10-C11 -119°; C9-O10-C11-O12 -169°; O10-C11-O13-H18 -179°, 2.99
4: C1-C2-C4-N5 0°; N8-C9-O10-C11 0°; C9-O10-C11-O12 -180°; O10-C11-O13-H18 0°; hydrogen bond O13-H···N8 1.69 Å, 4.19
5: C1-C2-C4-N5 -138°; N8-C9-O10-C11 68°; C9-O10-C11-O12 11°; O10-C11-O13-H18 -178°, 5.74